Calculated binding of pairs of molecules (gas phase, best geometry found, against the relaxed molecules far apart, ±0.4 kJ/mol):

| pair | energy gained on contact (kJ/mol) | closest contact |
| --- | --- | --- |
| O=[N+]([O-])N1CC1 with c1cnc[nH]1 | 32.7 | O···H 2.56 Å |
| O=C1C[C@@H]1S with pyrrole, c1cc[nH]c1 | 25.9 | O···H 2.16 Å |
| guanidinium, NC(N)=[NH2+] with pyrrole, c1cc[nH]c1 | 73.6 | H···C 2.28 Å |
| Oc1ccc[nH]1 with chloromethane, CCl | 23.5 | H···Cl 2.37 Å |
| [SiH3]CC1CCC1 with dimethyl sulfide, CSC | 13.9 | H···H 2.39 Å |
| C=CN(C)CS with dimethyl sulfide, CSC | 17.3 | H···H 2.55 Å |
| formate, O=C[O-] with acetamide, CC(N)=O | 106.2 | O···H 1.75 Å |
| O=C(F)CCl with ethane, CC | 6.8 | H···H 2.53 Å |
| C/C=C/CC with methyl formate, COC=O | 12.4 | H···H 2.67 Å |
| NCCP with benzonitrile, N#Cc1ccccc1 | 22.2 | N···H 2.42 Å |
| BrCC1CC1 with ethanol, CCO | 18.4 | H···H 2.57 Å |
| COC(=S)CBr with formaldehyde, C=O | 17.6 | H···O 2.68 Å |

19
O=[N+]([O-])N1CC1 and c1cnc[nH]1, energy gained on contact 32.7 kJ/mol
O 0.594 -1.868 -1.478
N 1.212 -0.828 -1.363
O 1.146 0.134 -2.105
N 2.160 -0.758 -0.315
C 1.961 0.363 0.604
C 1.616 -1.023 1.018
H 1.135 1.024 0.385
H 2.879 0.828 0.928
H 2.281 -1.593 1.648
H 0.565 -1.267 1.077
C -1.555 1.500 -0.325
C -1.812 1.225 0.990
N -2.033 -0.123 1.169
C -1.914 -0.649 -0.028
N -1.627 0.288 -0.967
H -1.338 2.412 -0.848
H -1.857 1.915 1.814
H -2.009 -1.693 -0.272
H -1.405 0.113 -1.931

19
O=C1C[C@@H]1S and c1cc[nH]c1, energy gained on contact 25.9 kJ/mol
O 2.301 -0.521 -0.362
C 1.524 -1.104 0.342
C 0.163 -1.246 0.841
C 1.346 -2.138 1.370
S 1.941 -1.786 3.011
H -0.568 -1.736 0.213
H -0.225 -0.479 1.498
H 1.323 -3.176 1.067
H 3.243 -1.744 2.702
C -2.176 1.101 -1.508
C -1.918 2.007 -0.444
C -0.554 2.053 -0.272
N 0.016 1.224 -1.196
C -0.961 0.629 -1.945
H -3.137 0.838 -1.916
H -2.643 2.568 0.119
H 0.050 2.611 0.421
H 0.989 0.965 -1.215
H -0.714 -0.065 -2.728

20
NC(N)=[NH2+] and c1cc[nH]c1, energy gained on contact 73.6 kJ/mol
N 0.410 0.866 -1.468
C -0.457 -0.021 -1.932
N -0.696 -0.106 -3.240
N -1.077 -0.831 -1.087
H 0.555 0.962 -0.468
H 0.863 1.513 -2.085
H -1.334 -0.786 -3.606
H -0.213 0.482 -3.893
H -1.753 -1.495 -1.414
H -0.935 -0.731 -0.086
C 0.220 1.176 1.773
C -0.724 0.136 2.012
C -0.018 -1.043 2.098
N 1.305 -0.753 1.909
C 1.466 0.592 1.723
H 0.016 2.231 1.710
H -1.784 0.248 2.164
H -0.342 -2.046 2.313
H 2.054 -1.420 1.966
H 2.445 1.025 1.610